# Computed conformers (gas phase, atoms numbered as in the SMILES, hydrogens last, ±0.004 eV)

## C=C(OC)c1cccc(NS(=O)(=O)[C@]23CSCC[C@@H]2N3)c1

conformer: shape | energy above the lowest (eV)
1: C1-C2-O3-C4 0°; C1-C2-C5-C6 156°; C8-C9-N10-S11 -137°; C9-N10-S11-O12 -166°; N10-S11-C14-C15 60°; S11 on C14 axial; N20 on C14 equatorial; N20 on C19 equatorial; hydrogen bond N20-H···O13 2.10 Å | 0.000
2: C1-C2-O3-C4 -2°; C1-C2-C5-C6 -25°; C8-C9-N10-S11 -62°; C9-N10-S11-O12 55°; N10-S11-C14-C15 -91° | 0.043
3: C1-C2-O3-C4 -2°; C1-C2-C5-C6 -27°; C8-C9-N10-S11 32°; C9-N10-S11-O12 14°; N10-S11-C14-C15 -89° | 0.061
4: C1-C2-O3-C4 -1°; C1-C2-C5-C6 153°; C8-C9-N10-S11 69°; C9-N10-S11-O12 172°; N10-S11-C14-C15 -86°; S11 on C14 axial; N20 on C14 equatorial; N20 on C19 equatorial; hydrogen bond N20-H···O12 2.21 Å | 0.076
5: C1-C2-O3-C4 -2°; C1-C2-C5-C6 154°; C8-C9-N10-S11 -66°; C9-N10-S11-O12 -169°; N10-S11-C14-C15 -67°; hydrogen bond N20-H···O13 2.10 Å | 0.098

## C=C(OC)c1cn[nH]n1

1: C1-C2-O3-C4 0°; C1-C2-C5-C6 -179° | 0.000
2: C1-C2-O3-C4 0°; C1-C2-C5-C6 -2° | 0.087
3: C1-C2-O3-C4 -127°; C1-C2-C5-C6 26° | 0.222

## C=C(OC=O)[C@]1(Oc2nccnn2)SCN[C@H]1C

1: C1-C2-O3-C4 -113°; C2-O3-C4-O5 5°; C1-C2-C6-O7 -38°; C2-C6-O7-C8 -66°; C6-O7-C8-N9 -176° | 0.000
2: C1-C2-O3-C4 82°; C2-O3-C4-O5 -6°; C1-C2-C6-O7 -11°; C2-C6-O7-C8 -74°; C6-O7-C8-N9 7° | 0.006
3: C1-C2-O3-C4 -82°; C2-O3-C4-O5 -2°; C1-C2-C6-O7 -20°; C2-C6-O7-C8 -72°; C6-O7-C8-N9 6° | 0.040
4: C1-C2-O3-C4 71°; C2-O3-C4-O5 180°; C1-C2-C6-O7 6°; C2-C6-O7-C8 -160°; C6-O7-C8-N9 -34°; hydrogen bond N16-H···N9 2.15 Å | 0.081
5: C1-C2-O3-C4 46°; C2-O3-C4-O5 -172°; C1-C2-C6-O7 160°; C2-C6-O7-C8 -63°; C6-O7-C8-N9 -176° | 0.092

## C=C(OCC)[C@]1(SC(C)=O)NCC[C@](NC)(NN)[C@H]1C=O

1: C1-C2-O3-C4 -5°; C2-O3-C4-C5 -175°; C1-C2-C6-S7 89°; C2-C6-S7-C8 79°; C6-S7-C8-C9 171°; C2 on C6 axial; S7 on C6 equatorial; N15 on C14 equatorial; N17 on C14 axial; C20 on C19 axial | 0.000
2: C1-C2-O3-C4 -4°; C2-O3-C4-C5 -178°; C1-C2-C6-S7 -65°; C2-C6-S7-C8 -168°; C6-S7-C8-C9 -172°; C2 on C6 axial; S7 on C6 equatorial; N15 on C14 equatorial; N17 on C14 axial; C20 on C19 axial; hydrogen bond N11-H···O10 1.99 Å | 0.099
3: C1-C2-O3-C4 -3°; C2-O3-C4-C5 -179°; C1-C2-C6-S7 -127°; C2-C6-S7-C8 -85°; C6-S7-C8-C9 171°; hydrogen bond N11-H···O10 2.01 Å; hydrogen bond N18-H···N15 2.20 Å | 0.190